## Calculated proton affinities (gas phase, 298.15 K, ±0.6 kcal/mol)

### CC(=O)C[SiH2]C(=O)O

ion formed,atom,proton affinity (kcal/mol)
CC(=[OH+])C[SiH2]C(=O)O,O,211.7
CC(=O)C[SiH2]C(O)=[OH+],O,206.5

### COC(=O)C=C(C)c1ccccc1

ion formed,atom,proton affinity (kcal/mol)
COC(=[OH+])C=C(C)c1ccccc1,O,212.4
C[OH+]C(=O)C=C(C)c1ccccc1,O,191.2

### FC(F)(F)c1cccc(C2CC2)n1

ion formed,atom,proton affinity (kcal/mol)
FC(F)(F)c1cccc(C2CC2)[nH+]1,N,217.3

### CC(=O)CC=Cc1cccc(-c2ccccc2)c1

ion formed,atom,proton affinity (kcal/mol)
CC(=[OH+])CC=Cc1cccc(-c2ccccc2)c1,O,206.2

### O=[N+]([O-])c1cccc(CNc2nncc3ncncc23)c1

ion formed,atom,proton affinity (kcal/mol)
O=[N+]([O-])c1cccc(CNc2[nH+]ncc3ncncc23)c1,N,225.8
O=[N+]([O-])c1cccc(CNc2n[nH+]cc3ncncc23)c1,N,223.3
O=[N+]([O-])c1cccc(CNc2nncc3[nH+]cncc23)c1,N,209.7
O=[N+]([O-])c1cccc(CNc2nncc3nc[nH+]cc23)c1,N,208.6
O=[N+]([O-])c1cccc(C[NH2+]c2nncc3ncncc23)c1,N,201.8

### N#CCC#N

ion formed,atom,proton affinity (kcal/mol)
N#CCC#[NH+],N,172.6

### OCc1coc(C2CC2)n1

ion formed,atom,proton affinity (kcal/mol)
OCc1coc(C2CC2)[nH+]1,N,224.2